## Conformers, computed (isolated molecules, atoms numbered as in the SMILES, hydrogens last, ±0.4 kJ/mol)

### N#C[C@H]1[C@H](NCNC(=O)[C@@H]2CCCN2)N[C@H]2SCCCC[C@@H]12

conformer: shape | energy above the lowest (kJ/mol)
1: C3-C4-N5-C6 67°; C4-N5-C6-N7 -104°; N5-C6-N7-C8 111°; C6-N7-C8-O9 4°; N7-C8-C10-C11 130°; hydrogen bond N7-H···N14 2.12 Å | 0.00
2: C3-C4-N5-C6 117°; C4-N5-C6-N7 -60°; N5-C6-N7-C8 -58°; C6-N7-C8-O9 -4°; N7-C8-C10-C11 104°; hydrogen bond N5-H···O9 2.29 Å; hydrogen bond N7-H···N14 2.15 Å | 3.81
3: C3-C4-N5-C6 90°; C4-N5-C6-N7 -59°; N5-C6-N7-C8 -56°; C6-N7-C8-O9 1°; N7-C8-C10-C11 113°; hydrogen bond N7-H···N14 2.12 Å | 10.06
4: C3-C4-N5-C6 178°; C4-N5-C6-N7 178°; N5-C6-N7-C8 65°; C6-N7-C8-O9 1°; N7-C8-C10-C11 128°; hydrogen bond N7-H···N14 2.15 Å | 13.31
5: C3-C4-N5-C6 171°; C4-N5-C6-N7 -171°; N5-C6-N7-C8 -73°; C6-N7-C8-O9 -7°; N7-C8-C10-C11 -27° | 19.69

### N#C[C@H]1[C@@H](NCNC(=O)[C@H]2CCCN2)N[C@@H]2SCCCC[C@H]12

1: C3-C4-N5-C6 -114°; C4-N5-C6-N7 70°; N5-C6-N7-C8 -102°; C6-N7-C8-O9 -8°; N7-C8-C10-C11 80°; hydrogen bond N14-H···O9 2.12 Å | 0.00
2: C3-C4-N5-C6 67°; C4-N5-C6-N7 -78°; N5-C6-N7-C8 -71°; C6-N7-C8-O9 5°; N7-C8-C10-C11 -151° | 0.05
3: C3-C4-N5-C6 -66°; C4-N5-C6-N7 -69°; N5-C6-N7-C8 94°; C6-N7-C8-O9 10°; N7-C8-C10-C11 80°; hydrogen bond N14-H···O9 2.14 Å | 1.13